## Computed enthalpies of homolysis (isolated molecules, 298.15 K, some bonds left out, machine-learned potential, ±0.019 eV)

### CC(=O)CC1CC1 ((2-oxopropyl)cyclopropane)

{"bond": "C-C", "radicals_formed": "C[C]=O (acetyl radical) + [CH2]C1CC1", "enthalpy_of_homolysis_ev": 3.481}
{"bond": "C-C", "radicals_formed": "[CH3] (methyl radical) + O=[C]CC1CC1", "enthalpy_of_homolysis_ev": 3.648}
{"bond": "C-H", "radicals_formed": "CC(=O)[CH]C1CC1 + [H] (hydrogen atom)", "enthalpy_of_homolysis_ev": 3.819}
{"bond": "C-C", "radicals_formed": "[CH2]C(C)=O + [CH]1CC1", "enthalpy_of_homolysis_ev": 4.010}
{"bond": "C-H", "radicals_formed": "[CH2]C(=O)CC1CC1 + [H] (hydrogen atom)", "enthalpy_of_homolysis_ev": 4.178}
{"bond": "C-H", "radicals_formed": "CC(=O)C[C]1CC1 + [H] (hydrogen atom)", "enthalpy_of_homolysis_ev": 4.617}
{"bond": "C-H", "radicals_formed": "CC(=O)CC1[CH]C1 + [H] (hydrogen atom)", "enthalpy_of_homolysis_ev": 4.714}

### NC(O)C(=O)OCC(F)(F)F

{"bond": "C-N", "radicals_formed": "[NH2] (amino radical) + O=C([CH]O)OCC(F)(F)F", "enthalpy_of_homolysis_ev": 3.257}
{"bond": "C-H", "radicals_formed": "N[C](O)C(=O)OCC(F)(F)F + [H] (hydrogen atom)", "enthalpy_of_homolysis_ev": 3.331}
{"bond": "C-O", "radicals_formed": "N[CH]C(=O)OCC(F)(F)F + [OH] (hydroxyl radical)", "enthalpy_of_homolysis_ev": 3.405}
{"bond": "C-C", "radicals_formed": "N[CH]O + O=[C]OCC(F)(F)F", "enthalpy_of_homolysis_ev": 3.866}
{"bond": "C-C", "radicals_formed": "[CH2]OC(=O)C(N)O + F[C](F)F", "enthalpy_of_homolysis_ev": 4.167}
{"bond": "C-H", "radicals_formed": "NC(O)C(=O)O[CH]C(F)(F)F + [H] (hydrogen atom)", "enthalpy_of_homolysis_ev": 4.362}
{"bond": "C-O", "radicals_formed": "NC(O)[C]=O + [O]CC(F)(F)F", "enthalpy_of_homolysis_ev": 4.364}
{"bond": "N-H", "radicals_formed": "[NH]C(O)C(=O)OCC(F)(F)F + [H] (hydrogen atom)", "enthalpy_of_homolysis_ev": 4.478}
{"bond": "O-H", "radicals_formed": "NC([O])C(=O)OCC(F)(F)F + [H] (hydrogen atom)", "enthalpy_of_homolysis_ev": 4.722}
{"bond": "C-F", "radicals_formed": "NC(O)C(=O)OC[C](F)F + [F] (fluorine atom)", "enthalpy_of_homolysis_ev": 5.514}

### CSCCC(C)Cl

{"bond": "C-S", "radicals_formed": "[CH3] (methyl radical) + CC(Cl)CC[S]", "enthalpy_of_homolysis_ev": 3.173}
{"bond": "C-S", "radicals_formed": "C[S] + [CH2]CC(C)Cl", "enthalpy_of_homolysis_ev": 3.181}
{"bond": "C-C", "radicals_formed": "[CH2]SC + [CH2]C(C)Cl", "enthalpy_of_homolysis_ev": 3.560}
{"bond": "C-Cl", "radicals_formed": "C[CH]CCSC + [Cl] (chlorine atom)", "enthalpy_of_homolysis_ev": 3.733}
{"bond": "C-C", "radicals_formed": "[CH2]CSC + C[CH]Cl", "enthalpy_of_homolysis_ev": 3.801}
{"bond": "C-C", "radicals_formed": "CSCC[CH]Cl + [CH3] (methyl radical)", "enthalpy_of_homolysis_ev": 3.872}
{"bond": "C-H", "radicals_formed": "CS[CH]CC(C)Cl + [H] (hydrogen atom)", "enthalpy_of_homolysis_ev": 4.024}
{"bond": "C-H", "radicals_formed": "[CH2]SCCC(C)Cl + [H] (hydrogen atom)", "enthalpy_of_homolysis_ev": 4.041}
{"bond": "C-H", "radicals_formed": "CSCC[C](C)Cl + [H] (hydrogen atom)", "enthalpy_of_homolysis_ev": 4.195}
{"bond": "C-H", "radicals_formed": "CSC[CH]C(C)Cl + [H] (hydrogen atom)", "enthalpy_of_homolysis_ev": 4.234}
{"bond": "C-H", "radicals_formed": "[CH2]C(Cl)CCSC + [H] (hydrogen atom)", "enthalpy_of_homolysis_ev": 4.440}

### COC=[N+]=[N-]

{"bond": "C-O", "radicals_formed": "[CH3] (methyl radical) + [N-]=[N+]=C[O]", "enthalpy_of_homolysis_ev": 1.426}
{"bond": "C-O", "radicals_formed": "C[O] (methoxy radical) + [CH]=[N+]=[N-]", "enthalpy_of_homolysis_ev": 3.255}
{"bond": "C-H", "radicals_formed": "CO[C]=[N+]=[N-] + [H] (hydrogen atom)", "enthalpy_of_homolysis_ev": 3.634}
{"bond": "C-H", "radicals_formed": "[CH2]OC=[N+]=[N-] + [H] (hydrogen atom)", "enthalpy_of_homolysis_ev": 4.250}